Computed positions (Å), displacements from the relaxed shape (Å), forces (eV/Å, ±0.009) and work on the way back, half of force times distance (eV), distorted molecules. Atoms in the order of the SMILES, hydrogens last

COc1ccc(N[C@@H](C)C(=O)O)cc1

| atom | x (Å) | y (Å) | z (Å) | dx (Å) | dy (Å) | dz (Å) | Fx (eV/Å) | Fy (eV/Å) | Fz (eV/Å) | work (eV) |
| --- | --- | --- | --- | --- | --- | --- | --- | --- | --- | --- |
| C1 | 4.09 | 2.57 | -0.01 | 0.01 | 0.00 | 0.03 | -0.39 | -0.82 | -2.05 | 0.03 |
| O2 | 3.03 | 2.35 | 0.85 | 0.02 | 0.02 | 0.00 | -0.87 | -0.80 | 0.36 | 0.02 |
| C3 | 2.06 | 1.47 | 0.41 | 0.02 | 0.00 | -0.02 | 0.63 | 0.98 | 0.65 | 0.00 |
| C4 | 2.04 | 0.84 | -0.82 | 0.01 | 0.00 | -0.01 | -0.21 | -0.53 | -0.24 | 0.00 |
| C5 | 1.00 | -0.06 | -1.13 | 0.01 | -0.04 | 0.01 | 0.82 | 1.11 | -0.02 | 0.02 |
| C6 | -0.04 | -0.27 | -0.26 | 0.01 | 0.00 | -0.01 | -0.51 | -0.05 | 0.84 | 0.01 |
| N7 | -1.05 | -1.19 | -0.60 | 0.02 | 0.00 | 0.00 | -0.71 | -0.68 | -0.34 | 0.01 |
| C8 | -2.39 | -1.06 | -0.01 | 0.00 | -0.04 | 0.00 | -0.01 | 1.84 | -0.28 | 0.04 |
| C9 | -3.48 | -1.56 | -0.97 | -0.03 | 0.00 | -0.01 | 1.30 | -0.05 | 0.15 | 0.02 |
| C10 | -2.50 | -1.80 | 1.31 | -0.01 | -0.03 | 0.00 | -0.17 | 0.37 | -0.76 | 0.00 |
| O11 | -3.38 | -1.59 | 2.08 | -0.02 | -0.04 | -0.03 | -0.38 | 0.03 | 0.54 | 0.00 |
| O12 | -1.57 | -2.71 | 1.47 | 0.01 | 0.02 | -0.01 | 0.53 | -0.88 | 0.62 | 0.01 |
| C13 | -0.03 | 0.38 | 0.98 | 0.00 | 0.02 | -0.01 | 0.64 | 0.40 | 0.16 | 0.00 |
| C14 | 1.03 | 1.25 | 1.31 | 0.02 | 0.03 | -0.01 | -1.33 | -1.15 | -0.08 | 0.03 |
| H15 | 4.64 | 1.64 | -0.28 | 0.01 | -0.01 | -0.02 | -0.27 | 0.44 | 0.36 | 0.01 |
| H16 | 3.70 | 3.00 | -0.96 | -0.02 | -0.01 | 0.02 | 0.41 | -0.05 | 0.33 | 0.00 |
| H17 | 4.74 | 3.27 | 0.44 | 0.00 | 0.00 | -0.02 | 0.69 | 0.70 | 0.58 | 0.01 |
| H18 | 2.81 | 1.00 | -1.54 | -0.01 | 0.00 | -0.01 | 0.17 | 0.02 | -0.14 | 0.00 |
| H19 | 1.01 | -0.50 | -2.10 | 0.02 | 0.01 | 0.01 | -0.05 | -0.46 | -0.57 | 0.01 |
| H20 | -1.12 | -1.32 | -1.59 | 0.00 | -0.01 | 0.01 | 0.15 | -0.04 | -0.04 | 0.00 |
| H21 | -2.57 | 0.02 | 0.19 | 0.03 | -0.01 | -0.02 | -0.03 | -0.80 | 0.03 | 0.00 |
| H22 | -3.27 | -2.59 | -1.23 | -0.02 | 0.01 | -0.03 | -0.02 | -0.44 | -0.17 | 0.00 |
| H23 | -3.48 | -0.98 | -1.88 | -0.01 | -0.01 | 0.00 | -0.11 | 0.18 | -0.11 | 0.00 |
| H24 | -4.42 | -1.51 | -0.49 | 0.01 | -0.02 | 0.00 | -0.75 | 0.14 | 0.28 | 0.01 |
| H25 | -0.98 | -2.65 | 0.70 | 0.00 | 0.01 | -0.01 | 0.10 | 0.09 | -0.12 | 0.00 |
| H26 | -0.80 | 0.18 | 1.72 | 0.01 | -0.01 | 0.00 | 0.11 | 0.12 | -0.17 | 0.00 |
| H27 | 1.01 | 1.69 | 2.28 | -0.02 | -0.02 | -0.01 | 0.26 | 0.34 | 0.18 | 0.01 |

Sum of the work: 0.21 eV. Energy above the relaxed shape: 0.22 eV

C=C(C)CC(=O)CCC

| atom | x (Å) | y (Å) | z (Å) | dx (Å) | dy (Å) | dz (Å) | Fx (eV/Å) | Fy (eV/Å) | Fz (eV/Å) | work (eV) |
| --- | --- | --- | --- | --- | --- | --- | --- | --- | --- | --- |
| C1 | 0.30 | -0.83 | -2.43 | -0.04 | 0.02 | 0.08 | 3.40 | 1.56 | -2.73 | 0.16 |
| C2 | -0.16 | -1.29 | -1.35 | 0.01 | 0.03 | 0.02 | -4.01 | -1.98 | 2.05 | 0.03 |
| C3 | -1.74 | -1.50 | -1.26 | -0.10 | 0.05 | -0.08 | 10.32 | -0.61 | 17.25 | 1.22 |
| C4 | 0.67 | -1.70 | -0.24 | -0.04 | -0.05 | -0.05 | 2.35 | 0.10 | 3.51 | 0.14 |
| C5 | 0.45 | -0.65 | 0.94 | -0.01 | -0.01 | 0.02 | -2.29 | -2.18 | 4.14 | -0.06 |
| O6 | -0.36 | -0.89 | 1.91 | -0.04 | -0.01 | 0.09 | 2.55 | 0.77 | -3.68 | 0.22 |
| C7 | 1.29 | 0.59 | 0.95 | 0.08 | -0.08 | 0.12 | -4.53 | 3.34 | -4.62 | 0.59 |
| C8 | 0.70 | 1.88 | 1.67 | 0.07 | 0.11 | -0.02 | -2.44 | -6.39 | 2.04 | 0.46 |
| C9 | -0.61 | 2.35 | 1.18 | 0.10 | 0.08 | 0.01 | -2.35 | -5.05 | 0.72 | 0.32 |
| H10 | 1.34 | -0.65 | -2.61 | -0.07 | 0.05 | 0.02 | 0.77 | -0.19 | 0.37 | 0.03 |
| H11 | -0.21 | -0.55 | -3.27 | 0.08 | 0.05 | 0.08 | -1.98 | 0.60 | -1.74 | 0.13 |
| H12 | -1.81 | -2.45 | -1.06 | 0.03 | 0.16 | -0.07 | -1.15 | -5.60 | 0.64 | 0.49 |
| H13 | -2.05 | -1.19 | -1.97 | 0.15 | 0.05 | 0.09 | -7.56 | 6.75 | -15.17 | 1.08 |
| H14 | -2.00 | -0.98 | -0.24 | 0.01 | 0.02 | 0.07 | -0.14 | -0.63 | -2.20 | 0.08 |
| H15 | 1.82 | -1.59 | -0.37 | 0.06 | 0.02 | 0.12 | -1.79 | -0.28 | -0.55 | 0.09 |
| H16 | 0.52 | -2.76 | 0.19 | 0.04 | -0.12 | -0.01 | -0.22 | 1.64 | -0.71 | 0.10 |
| H17 | 2.29 | 0.46 | 1.15 | 0.05 | 0.02 | 0.04 | 2.65 | -0.63 | 0.45 | -0.07 |
| H18 | 1.14 | 0.90 | -0.24 | -0.10 | -0.06 | -0.01 | 1.11 | -0.76 | 2.51 | 0.05 |
| H19 | 0.57 | 1.48 | 2.71 | 0.06 | 0.08 | 0.00 | -0.12 | 0.57 | -0.44 | -0.02 |
| H20 | 1.37 | 2.58 | 1.75 | 0.03 | -0.02 | 0.02 | 3.85 | 3.84 | -0.06 | -0.02 |
| H21 | -0.60 | 2.54 | 0.19 | 0.02 | -0.11 | 0.03 | 0.21 | 1.47 | -3.36 | 0.13 |
| H22 | -1.42 | 1.46 | 1.17 | 0.02 | 0.00 | 0.01 | 1.97 | 1.41 | 0.23 | -0.02 |
| H23 | -1.15 | 3.01 | 1.74 | -0.04 | -0.05 | -0.06 | -0.59 | 2.24 | 1.37 | 0.09 |

Sum of the work: 5.21 eV. Energy above the relaxed shape: 4.94 eV

C=C(C)/C(O)=C/C(=O)CC#CC

| atom | x (Å) | y (Å) | z (Å) | dx (Å) | dy (Å) | dz (Å) | Fx (eV/Å) | Fy (eV/Å) | Fz (eV/Å) | work (eV) |
| --- | --- | --- | --- | --- | --- | --- | --- | --- | --- | --- |
| C1 | 1.34 | 3.58 | -0.57 | 0.00 | 0.00 | 0.00 | 0.04 | -0.01 | 0.05 | 0.00 |
| C2 | 1.04 | 2.33 | -0.21 | 0.00 | 0.00 | 0.00 | -0.02 | 0.10 | -0.08 | 0.00 |
| C3 | 1.68 | 1.66 | 0.97 | 0.00 | 0.00 | 0.00 | 0.00 | -0.01 | -0.01 | 0.00 |
| C4 | 0.05 | 1.57 | -0.99 | 0.00 | 0.00 | 0.00 | 0.32 | -0.65 | 0.74 | 0.00 |
| O5 | -0.49 | 2.22 | -2.01 | 0.00 | 0.00 | 0.00 | -0.47 | -0.01 | -0.57 | 0.00 |
| C6 | -0.30 | 0.28 | -0.69 | 0.00 | 0.00 | 0.00 | -0.78 | 0.89 | -1.45 | 0.00 |
| C7 | -1.34 | -0.35 | -1.60 | -0.06 | 0.06 | -0.12 | 7.92 | -7.33 | 13.83 | 1.29 |
| O8 | -1.83 | 0.11 | -2.46 | 0.00 | 0.00 | 0.00 | -6.65 | 5.91 | -11.49 | 0.00 |
| C9 | -1.65 | -1.85 | -1.16 | 0.00 | 0.00 | 0.00 | -0.42 | 0.47 | -0.78 | 0.00 |
| C10 | -1.12 | -2.39 | 0.09 | 0.00 | 0.00 | 0.00 | -0.01 | 0.42 | -0.26 | 0.00 |
| C11 | -0.68 | -2.83 | 1.12 | 0.00 | 0.00 | 0.00 | 0.03 | -0.03 | 0.05 | 0.00 |
| C12 | -0.15 | -3.37 | 2.37 | 0.00 | 0.00 | 0.00 | -0.01 | 0.01 | 0.01 | 0.00 |
| H13 | 2.07 | 4.15 | -0.02 | 0.00 | 0.00 | 0.00 | -0.01 | 0.01 | -0.01 | 0.00 |
| H14 | 0.87 | 4.04 | -1.43 | 0.00 | 0.00 | 0.00 | 0.00 | 0.01 | 0.00 | 0.00 |
| H15 | 0.93 | 1.36 | 1.71 | 0.00 | 0.00 | 0.00 | -0.01 | 0.00 | 0.00 | 0.00 |
| H16 | 2.38 | 2.34 | 1.45 | 0.00 | 0.00 | 0.00 | 0.00 | 0.00 | 0.00 | 0.00 |
| H17 | 2.22 | 0.76 | 0.67 | 0.00 | 0.00 | 0.00 | 0.00 | 0.01 | 0.00 | 0.00 |
| H18 | -1.13 | 1.58 | -2.43 | 0.00 | 0.00 | 0.00 | 0.38 | 0.68 | 0.08 | 0.00 |
| H19 | 0.14 | -0.22 | 0.15 | 0.00 | 0.00 | 0.00 | -0.21 | -0.21 | -0.15 | 0.00 |
| H20 | -2.74 | -1.90 | -1.17 | 0.00 | 0.00 | 0.00 | -0.08 | -0.17 | 0.04 | 0.00 |
| H21 | -1.31 | -2.45 | -2.01 | 0.00 | 0.00 | 0.00 | -0.01 | -0.08 | 0.00 | 0.00 |
| H22 | -0.96 | -3.66 | 3.04 | 0.00 | 0.00 | 0.00 | 0.01 | 0.00 | 0.00 | 0.00 |
| H23 | 0.46 | -2.63 | 2.88 | 0.00 | 0.00 | 0.00 | 0.00 | -0.01 | 0.00 | 0.00 |
| H24 | 0.46 | -4.25 | 2.18 | 0.00 | 0.00 | 0.00 | 0.00 | 0.00 | 0.00 | 0.00 |

Sum of the work: 1.29 eV. Energy above the relaxed shape: 1.13 eV

CN(C)[C@@H]1NC(=O)[C@H]1Cl

| atom | x (Å) | y (Å) | z (Å) | dx (Å) | dy (Å) | dz (Å) | Fx (eV/Å) | Fy (eV/Å) | Fz (eV/Å) | work (eV) |
| --- | --- | --- | --- | --- | --- | --- | --- | --- | --- | --- |
| C1 | 0.73 | 0.85 | -1.80 | -0.01 | 0.03 | -0.04 | -0.14 | -1.03 | 2.02 | 0.06 |
| N2 | 0.55 | -0.34 | -0.81 | 0.00 | -0.05 | 0.04 | 1.91 | 3.79 | -0.19 | 0.10 |
| C3 | -0.59 | -1.01 | -1.13 | 0.05 | 0.04 | 0.07 | -4.01 | -3.25 | -2.77 | 0.26 |
| C4 | 0.54 | 0.12 | 0.56 | -0.07 | -0.02 | 0.04 | 5.61 | 2.70 | -1.69 | 0.26 |
| N5 | 0.57 | -0.94 | 1.51 | 0.02 | 0.00 | 0.02 | 0.37 | -0.36 | -0.39 | 0.00 |
| C6 | -0.37 | -0.41 | 2.26 | 0.09 | -0.01 | 0.00 | -3.80 | 1.02 | 2.70 | 0.18 |
| O7 | -0.97 | -0.68 | 3.27 | -0.01 | 0.03 | -0.03 | 1.02 | -0.33 | -0.39 | 0.00 |
| C8 | -0.59 | 0.79 | 1.30 | 0.04 | 0.04 | 0.05 | -3.16 | -1.58 | -2.03 | 0.15 |
| Cl9 | -0.40 | 2.35 | 1.97 | 0.02 | -0.01 | 0.05 | 0.32 | 0.91 | 0.33 | -0.01 |
| H10 | 0.85 | 0.39 | -2.79 | 0.04 | -0.06 | -0.01 | -0.34 | 0.49 | 0.32 | 0.02 |
| H11 | 1.65 | 1.35 | -1.48 | -0.01 | 0.01 | 0.04 | -0.07 | -0.06 | -0.28 | 0.01 |
| H12 | -0.11 | 1.59 | -1.67 | -0.02 | 0.04 | 0.05 | 0.62 | -0.86 | -0.57 | 0.04 |
| H13 | -1.58 | -0.47 | -1.24 | -0.04 | -0.04 | 0.02 | 0.88 | 0.41 | 0.09 | 0.02 |
| H14 | -0.48 | -1.52 | -2.16 | 0.00 | 0.00 | 0.01 | -0.10 | 0.60 | 1.50 | -0.01 |
| H15 | -0.87 | -1.79 | -0.42 | -0.06 | 0.05 | 0.04 | 0.48 | -0.10 | -0.02 | 0.02 |
| H16 | 1.51 | 0.86 | 0.67 | 0.02 | 0.09 | 0.04 | -2.09 | -1.80 | -0.38 | 0.11 |
| H17 | 1.19 | -1.71 | 1.67 | 0.02 | 0.00 | 0.00 | 0.38 | -0.42 | -0.07 | 0.00 |
| H18 | -1.59 | 0.77 | 0.64 | -0.03 | 0.05 | -0.04 | 2.12 | -0.13 | 1.83 | 0.07 |

Sum of the work: 1.27 eV. Energy above the relaxed shape: 1.35 eV

O=C(/C=C\C(F)F)OCCc1ccccc1

| atom | x (Å) | y (Å) | z (Å) | dx (Å) | dy (Å) | dz (Å) | Fx (eV/Å) | Fy (eV/Å) | Fz (eV/Å) | work (eV) |
| --- | --- | --- | --- | --- | --- | --- | --- | --- | --- | --- |
| O1 | 0.33 | -1.86 | -0.26 | 0.00 | 0.00 | 0.00 | 0.01 | 0.00 | 0.00 | 0.00 |
| C2 | -0.68 | -1.64 | 0.36 | 0.00 | 0.00 | 0.00 | -0.01 | 0.00 | 0.00 | 0.00 |
| C3 | -2.05 | -1.59 | -0.20 | 0.00 | 0.00 | 0.00 | 0.03 | 0.01 | -0.02 | 0.00 |
| C4 | -2.31 | -1.25 | -1.46 | 0.00 | 0.00 | 0.00 | 0.02 | 0.00 | 0.02 | 0.00 |
| C5 | -1.30 | -0.84 | -2.49 | 0.00 | 0.00 | 0.00 | -0.01 | 0.03 | -0.01 | 0.00 |
| F6 | -1.76 | 0.29 | -3.10 | 0.00 | 0.00 | 0.00 | 0.01 | -0.02 | 0.01 | 0.00 |
| F7 | -1.23 | -1.80 | -3.45 | 0.00 | 0.00 | 0.00 | 0.00 | -0.01 | -0.01 | 0.00 |
| O8 | -0.72 | -1.40 | 1.69 | 0.00 | 0.00 | 0.00 | -0.01 | 0.00 | 0.00 | 0.00 |
| C9 | 0.55 | -1.25 | 2.35 | 0.00 | 0.00 | 0.00 | -0.01 | 0.01 | 0.01 | 0.00 |
| C10 | 0.87 | 0.24 | 2.49 | 0.00 | 0.00 | 0.00 | 0.01 | 0.00 | 0.01 | 0.00 |
| C11 | 0.96 | 0.92 | 1.16 | 0.00 | 0.00 | 0.00 | 0.01 | -0.01 | 0.03 | 0.00 |
| C12 | -0.17 | 1.54 | 0.61 | 0.00 | 0.00 | 0.00 | 0.09 | -0.05 | 0.02 | 0.00 |
| C13 | -0.12 | 2.09 | -0.67 | 0.00 | 0.00 | 0.00 | -0.05 | 0.17 | -0.37 | 0.00 |
| C14 | 1.05 | 2.02 | -1.42 | 0.00 | 0.00 | 0.00 | 0.09 | 1.58 | -3.75 | 0.00 |
| C15 | 2.18 | 1.43 | -0.87 | 0.00 | 0.00 | 0.00 | 0.13 | 0.11 | -0.34 | 0.00 |
| C16 | 2.13 | 0.88 | 0.41 | 0.00 | 0.00 | 0.00 | -0.12 | 0.04 | 0.00 | 0.00 |
| H17 | -2.85 | -1.80 | 0.48 | 0.00 | 0.00 | 0.00 | -0.01 | -0.01 | 0.01 | 0.00 |
| H18 | -3.34 | -1.21 | -1.81 | 0.00 | 0.00 | 0.00 | -0.02 | 0.00 | -0.01 | 0.00 |
| H19 | -0.31 | -0.65 | -2.10 | 0.00 | 0.00 | 0.00 | 0.00 | 0.00 | -0.01 | 0.00 |
| H20 | 0.43 | -1.72 | 3.32 | 0.00 | 0.00 | 0.00 | 0.00 | 0.00 | 0.00 | 0.00 |
| H21 | 1.31 | -1.77 | 1.77 | 0.00 | 0.00 | 0.00 | 0.01 | -0.01 | -0.01 | 0.00 |
| H22 | 1.82 | 0.32 | 3.03 | 0.00 | 0.00 | 0.00 | -0.01 | 0.00 | -0.01 | 0.00 |
| H23 | 0.10 | 0.70 | 3.10 | 0.00 | 0.00 | 0.00 | 0.01 | -0.01 | -0.01 | 0.00 |
| H24 | -1.08 | 1.58 | 1.18 | 0.00 | 0.00 | 0.00 | 0.00 | 0.01 | -0.03 | 0.00 |
| H25 | -1.01 | 2.55 | -1.09 | 0.00 | 0.00 | 0.00 | -0.01 | 0.00 | 0.02 | 0.00 |
| H26 | 1.09 | 2.56 | -2.71 | 0.01 | 0.12 | -0.30 | -0.14 | -1.84 | 4.41 | 0.77 |
| H27 | 3.10 | 1.38 | -1.44 | 0.00 | 0.00 | 0.00 | -0.01 | 0.00 | 0.02 | 0.00 |
| H28 | 3.01 | 0.40 | 0.82 | 0.00 | 0.00 | 0.00 | 0.02 | 0.00 | -0.01 | 0.00 |

Sum of the work: 0.77 eV. Energy above the relaxed shape: 1.04 eV